# Interaction energies (calculated, gas phase, molecules kept rigid in the shapes that they have in contact, zero with the same shapes far apart, ±0.1 kcal/mol)

## FC[C@@H]1CO1 and C#C, O···C

distance (Å)	interaction energy (kcal/mol)
2.78	-1.3
2.98	-3.3
3.18	-3.7
3.38	-3.5
3.58	-3.0
3.88	-2.3
4.18	-1.7
4.68	-1.0
5.18	-0.6
6.18	-0.2
7.18	-0.1
9.18	0.0

## O=CC=S and C=C, C···C

distance (Å)	interaction energy (kcal/mol)
3.20	-1.2
3.40	-2.0
3.60	-2.2
3.80	-2.0
4.00	-1.8
4.30	-1.4
4.60	-1.0
5.10	-0.6
5.60	-0.4
6.60	-0.2
7.60	-0.1
9.60	0.0

## C#CCC(=N)N and Clc1ccccc1, H···Cl

distance (Å)	interaction energy (kcal/mol)
2.63	-2.7
2.83	-4.3
3.03	-4.7
3.23	-4.5
3.43	-4.0
3.73	-3.2
4.03	-2.5
4.53	-1.6
5.03	-1.0
6.03	-0.4
7.03	-0.2
9.03	0.0

## COCOC=O and CNC, O···N

distance (Å)	interaction energy (kcal/mol)
2.75	-3.1
2.95	-4.9
3.15	-5.3
3.35	-5.1
3.55	-4.6
3.85	-3.8
4.15	-3.0
4.65	-2.0
5.15	-1.3
6.15	-0.6
7.15	-0.3
9.15	-0.1

## Oc1ccccn1 and OCCO, H···O

distance (Å)	interaction energy (kcal/mol)
1.35	-4.5
1.55	-14.0
1.75	-16.1
1.95	-15.0
2.15	-12.9
2.45	-9.5
2.75	-6.7
3.25	-3.7
3.75	-2.1
4.75	-0.8
5.75	-0.3
7.75	-0.1

## O=C(O)NO and FC(F)F, O···C

distance (Å)	interaction energy (kcal/mol)
2.73	-1.5
2.93	-5.2
3.13	-6.0
3.33	-5.6
3.53	-4.8
3.83	-3.5
4.13	-2.5
4.63	-1.4
5.13	-0.8
6.13	-0.3
7.13	-0.1
9.13	0.0